# Geometry (computed, gas phase, Å, at the energy minimum)

26
C8H13F3OS
S -0.0519 -1.8749 1.6428
H 2.2355 1.2983 1.7317
H -1.6503 -0.5072 2.7895
C -0.6798 -0.9227 3.0412
C -0.3816 -1.7134 -1.0158
H 0.0019 -0.1324 3.3313
H 1.4071 0.0565 -0.0132
H -1.8023 -0.6079 -2.1995
C -0.7595 -0.9247 -2.2544
F -1.8175 -0.4262 0.3432
H 1.1785 2.5796 2.3687
H -0.7954 -1.6401 3.8503
C -0.0095 1.1811 -1.1912
H 0.6413 2.0468 -1.3071
C 1.4000 1.9647 1.5015
H -0.1771 0.8380 -3.3320
H 1.6854 2.6158 0.6716
F -0.6291 -1.7389 -3.3656
H 0.6405 -2.0775 -1.1201
C -0.4892 -0.8394 0.2277
F 1.4265 -0.0887 -2.5726
H -1.0334 1.5403 -1.0831
C 0.0993 0.3063 -2.4221
C 0.3744 0.4101 0.0714
H -1.0455 -2.5682 -0.9055
O 0.2319 1.2245 1.2113
SMILES: CO[C@@H]1C[C@@H](F)[C@@H](F)C[C@@]1(F)SC

26
C8H13F3OS
O -1.5592 -0.1703 -0.1373
H -0.5115 1.0909 1.1276
C -0.3889 0.5507 0.1850
C 0.1112 0.8234 -2.2550
H -0.9889 2.2010 -1.0443
H 2.1958 0.4283 -2.0165
H 1.9349 -1.7636 -0.9131
H -3.3578 -0.7992 0.5185
C -0.1284 1.5425 -0.9417
H 0.7115 -1.2281 3.9172
H 0.1940 -1.7417 -1.2340
C 0.5614 -0.5798 3.0577
H -0.4127 -0.1031 3.1411
C 0.8087 -0.4053 0.3079
F 1.9151 0.4113 0.5828
H -2.0412 -1.0665 1.6764
S 0.6741 -1.6431 1.6070
C 1.0608 -1.1219 -1.0059
H 1.3507 0.1662 3.0353
C -2.4527 -0.3737 0.9417
H 0.7453 2.1499 -0.7071
C 1.2702 -0.1343 -2.1417
F 0.3976 1.7682 -3.2296
F 1.3844 -0.8570 -3.3192
H -2.6979 0.5757 1.4253
H -0.7765 0.2795 -2.5781
SMILES: CO[C@@H]1C[C@@H](F)[C@H](F)C[C@]1(F)SC

30
C8H16BFO3S
H -0.9860 -2.4241 -3.6452
H 0.1306 2.5284 1.5059
C -1.6542 1.3689 1.5404
C 2.1253 1.1685 0.5414
H -2.9637 -1.5001 0.0326
H 1.9259 -0.3470 -1.5775
O -1.5482 -1.3357 -2.0454
C -2.4070 -0.5624 -0.0182
C -0.5192 -1.9888 -2.7677
H 0.6879 -0.3858 0.9442
H 2.4898 1.3240 1.5599
H -3.2327 -0.0379 1.8503
H -0.0649 -2.7794 -2.1653
C -2.2419 -0.0298 1.3940
B 3.1607 0.2486 -0.2239
H 0.1999 1.1790 2.6219
H -2.0624 1.8183 2.4465
O 4.4412 0.2086 0.2428
H -2.0189 1.9636 0.7022
O 2.8459 -0.4994 -1.3178
C -0.1319 1.4747 1.6244
C -1.1442 -0.8452 -0.8028
H -3.0120 0.1490 -0.5829
C 0.6837 0.6583 0.6239
F -1.4751 -0.9385 2.1369
S -0.0805 0.6396 -1.0335
H 4.9946 -0.3511 -0.3063
H 0.2556 -1.2876 -3.0810
H 2.1231 2.1629 0.0798
H -0.5215 -1.5798 -0.2795
SMILES: CO[C@@H]1C[C@@H](F)CC[C@H](CB(O)O)S1

30
C8H16BFO3S
F -0.4796 -3.2572 2.2175
C -3.0696 1.5377 -0.0895
C 1.9984 0.8220 -1.1840
H -1.3714 -0.8205 2.5822
H 2.5680 1.5236 -0.5676
S -0.0238 1.0476 0.6288
H 2.0765 3.2853 -2.2194
H -3.9930 1.9867 0.2620
H 2.3640 -1.7339 0.0052
H -2.3309 2.3158 -0.2848
C -1.4890 -0.0645 0.5948
C 1.1377 -1.5984 1.7761
H 1.7219 -2.4272 2.1762
H 2.7495 -0.3861 1.0587
H 0.9985 -0.8792 2.5829
H -3.2597 0.9868 -1.0144
C -0.2194 -2.1623 1.3841
B 1.1642 1.5605 -2.3016
H -1.5550 -0.4263 -0.4398
O 0.1771 0.8596 -2.9290
C 1.9201 -0.9547 0.6326
C 1.1136 -0.0400 -0.2851
H 0.4727 -0.6448 -0.9307
O 1.3892 2.8424 -2.7160
H -2.3135 -1.8056 1.4609
C -1.3978 -1.2213 1.5681
H -0.1931 -2.5632 0.3663
H 2.7384 0.1720 -1.6657
H -0.2595 1.3875 -3.6014
O -2.6344 0.6578 0.9325
SMILES: CO[C@@H]1C[C@H](F)CC[C@H](CB(O)O)S1